Bonds broken and formed (calculated, isolated molecules, 298.15 K, bond dissociation enthalpies in kJ/mol, from a machine-learned potential, ±2 kJ/mol):

CC(N)(C#N)C(F)(F)F + N -> N#CN + CC(N)C(F)(F)F: ΔH 15.7 kJ/mol
  broken: C-C in CC(N)(C#N)C(F)(F)F 442.7, N-H in N 448.6
  formed: C-N in N#CN 489.3, C-H in CC(N)C(F)(F)F 386.3

CC(N)(C#N)CCO + CCl -> CC(CO)C(C)(N)C#N + Cl: ΔH -36.2 kJ/mol
  broken: C-H in CC(N)(C#N)CCO 426.7, C-Cl in CCl 349.7
  formed: C-C in CC(CO)C(C)(N)C#N 381.5, H-Cl in Cl 431.1

CC(N)(C#N)CN + CCl -> C + N#CC(N)(CN)CCl: ΔH -5.3 kJ/mol
  broken: H-C in CC(N)(C#N)CN 432.8, C-Cl in CCl 349.7
  formed: H-C in C 438.0, C-Cl in N#CC(N)(CN)CCl 349.8

CC(N)(Cl)C#N + O -> CO + N#CC(N)Cl: ΔH 82.3 kJ/mol
  broken: C-C in CC(N)(Cl)C#N 329.0, O-H in O 496.4
  formed: C-O in CO 384.1, C-H in N#CC(N)Cl 359.0

CC(N)(N)C#N + Cl -> CC(N)(N)Cl + C#N: ΔH 14.1 kJ/mol
  broken: C-C in CC(N)(N)C#N 460.0, Cl-H in Cl 431.1
  formed: C-Cl in CC(N)(N)Cl 348.7, C-H in C#N 528.3